Enthalpies of homolysis, computed (gas phase, 298.15 K, some bonds left out, from a machine-learned potential, ±0.02 eV)

NCNC(=O)NC[N+](=O)[O-]

{"bond": "N-H", "radicals_formed": "NCNC(=O)[N]C[N+](=O)[O-] + [H]", "enthalpy_of_homolysis_ev": 4.651}
{"bond": "N-H", "radicals_formed": "NC[N]C(=O)NC[N+](=O)[O-] + [H]", "enthalpy_of_homolysis_ev": 4.544}
{"bond": "N-H", "radicals_formed": "[NH]CNC(=O)NC[N+](=O)[O-] + [H]", "enthalpy_of_homolysis_ev": 4.431}
{"bond": "C-N", "radicals_formed": "[NH]CN + O=[C]NC[N+](=O)[O-]", "enthalpy_of_homolysis_ev": 4.278}
{"bond": "C-N", "radicals_formed": "NCN[C]=O + [NH]C[N+](=O)[O-]", "enthalpy_of_homolysis_ev": 4.119}
{"bond": "C-N", "radicals_formed": "[NH]C(=O)NCN + [CH2][N+](=O)[O-]", "enthalpy_of_homolysis_ev": 4.035}
{"bond": "C-H", "radicals_formed": "N[CH]NC(=O)NC[N+](=O)[O-] + [H]", "enthalpy_of_homolysis_ev": 3.982}
{"bond": "C-N", "radicals_formed": "[CH2]N + [NH]C(=O)NC[N+](=O)[O-]", "enthalpy_of_homolysis_ev": 3.909}
{"bond": "C-H", "radicals_formed": "NCNC(=O)N[CH][N+](=O)[O-] + [H]", "enthalpy_of_homolysis_ev": 3.835}
{"bond": "C-N", "radicals_formed": "[NH2] + [CH2]NC(=O)NC[N+](=O)[O-]", "enthalpy_of_homolysis_ev": 3.653}
{"bond": "C-N", "radicals_formed": "[CH2]NC(=O)NCN + O=[N+][O-]", "enthalpy_of_homolysis_ev": 2.480}

C=COOC

{"bond": "C-H", "radicals_formed": "[CH]=COOC + [H]", "enthalpy_of_homolysis_ev": 4.955}
{"bond": "C-O", "radicals_formed": "[CH]=C + CO[O]", "enthalpy_of_homolysis_ev": 3.551}
{"bond": "C-O", "radicals_formed": "C=CO[O] + [CH3]", "enthalpy_of_homolysis_ev": 2.983}
{"bond": "O-O", "radicals_formed": "C=C[O] + C[O]", "enthalpy_of_homolysis_ev": 0.713}

O=C(O)c1ccc(S)o1

{"bond": "C-H", "radicals_formed": "O=C(O)c1[c]cc(S)o1 + [H]", "enthalpy_of_homolysis_ev": 5.249}
{"bond": "C-H", "radicals_formed": "O=C(O)c1c[c]c(S)o1 + [H]", "enthalpy_of_homolysis_ev": 5.241}
{"bond": "C-C", "radicals_formed": "O=[C]O + Sc1cc[c]o1", "enthalpy_of_homolysis_ev": 4.857}
{"bond": "O-H", "radicals_formed": "[O]C(=O)c1ccc(S)o1 + [H]", "enthalpy_of_homolysis_ev": 4.799}
{"bond": "C-S", "radicals_formed": "O=C(O)c1cc[c]o1 + [SH]", "enthalpy_of_homolysis_ev": 4.094}
{"bond": "S-H", "radicals_formed": "O=C(O)c1ccc([S])o1 + [H]", "enthalpy_of_homolysis_ev": 3.214}